**Deprotonation enthalpies of CSCNC(=O)c1cccc(C(C)(C)C)c1, calculated (isolated molecules, 298.15 K, from a machine-learned potential, ±0.03 eV)**

ion formed	atom	deprotonation enthalpy (eV)
CSC[N-]C(=O)c1cccc(C(C)(C)C)c1	N	15.050